Calculated reaction enthalpies from bond strengths (isolated molecules, 298.15 K, bond dissociation enthalpies in kcal/mol, from a machine-learned potential, ±0.6 kcal/mol):

COc1ccc2nc(C)[nH]c2c1 + hydrogen chloride (Cl) -> Cc1nc2ccc(OCCl)cc2[nH]1 + hydrogen ([H][H]); broken C-H in COc1ccc2nc(C)[nH]c2c1 97.1, Cl-H in hydrogen chloride (Cl) 103.0; formed C-Cl in Cc1nc2ccc(OCCl)cc2[nH]1 82.6, H-H in hydrogen ([H][H]) 104.1; ΔH 200.1 - 186.7 = 13.4 kcal/mol

COc1ccc2nc(C=O)[nH]c2c1 + water (O) -> methyl hydroperoxide (COO) + O=Cc1nc2ccccc2[nH]1; broken O-C in COc1ccc2nc(C=O)[nH]c2c1 102.3, O-H in water (O) 118.6; formed O-O in methyl hydroperoxide (COO) 44.1, C-H in O=Cc1nc2ccccc2[nH]1 113.2; ΔH 220.9 - 157.3 = 63.6 kcal/mol

COc1ccc2nc(Cc3ccccc3)[nH]c2c1 + hydrogen chloride (Cl) -> COc1ccc2nc(Cc3cccc(Cl)c3)[nH]c2c1 + hydrogen ([H][H]); broken C-H in COc1ccc2nc(Cc3ccccc3)[nH]c2c1 112.7, Cl-H in hydrogen chloride (Cl) 103.0; formed C-Cl in COc1ccc2nc(Cc3cccc(Cl)c3)[nH]c2c1 96.8, H-H in hydrogen ([H][H]) 104.1; ΔH 215.7 - 200.9 = 14.8 kcal/mol